Computed positions (Å) and forces (eV/Å, ±0.009), distorted molecules. Atoms in the order of the SMILES, hydrogens last

## CS[C@H](O)/C=C\S

Energy above the relaxed shape: 0.226 eV

Positions:
C1 0.886 -1.683 -0.979
S2 1.605 -0.172 -0.240
C3 0.328 0.330 0.962
O4 0.286 -0.536 2.076
C5 -1.058 0.375 0.410
C6 -1.530 1.289 -0.442
S7 -0.642 2.602 -1.187
H8 -0.037 -1.375 -1.531
H9 1.572 -2.128 -1.555
H10 0.536 -2.320 -0.129
H11 0.646 1.338 1.251
H12 1.188 -0.652 2.385
H13 -1.721 -0.400 0.769
H14 -2.570 1.262 -0.737
H15 0.571 2.033 -1.103

Forces:
C1 -4.144 2.104 3.107
S2 0.283 -0.158 -0.262
C3 -0.123 -0.243 -0.076
O4 -0.042 0.027 -0.003
C5 0.015 -0.013 0.004
C6 -0.018 0.024 -0.026
S7 0.004 -0.007 0.003
H8 0.924 -0.371 0.155
H9 2.486 -1.604 -2.081
H10 0.526 0.273 -0.805
H11 0.057 -0.010 -0.045
H12 0.036 -0.002 0.010
H13 -0.016 -0.017 0.011
H14 0.018 -0.003 0.007
H15 -0.006 -0.001 0.002

## O=C1CC[C@H]1c1cccs1

Energy above the relaxed shape: 1.932 eV

Positions:
O1 2.155 1.586 0.175
C2 1.613 0.734 -0.599
C3 2.131 -0.579 -1.489
C4 0.783 -1.263 -1.341
C5 0.187 0.139 -0.827
C6 -0.736 0.230 0.218
C7 -0.713 0.850 1.411
C8 -1.870 0.722 2.192
C9 -2.759 -0.198 1.720
S10 -2.374 -0.802 0.246
H11 2.430 -0.080 -2.443
H12 3.029 -1.035 -1.051
H13 0.657 -1.890 -0.490
H14 0.462 -1.552 -2.330
H15 -0.186 0.891 -1.631
H16 0.072 1.606 1.583
H17 -2.066 1.088 3.225
H18 -3.699 -0.461 2.055

Forces:
O1 -2.459 -3.265 -3.465
C2 2.249 -0.541 2.523
C3 2.139 2.713 1.241
C4 -0.125 3.531 -0.595
C5 0.950 2.161 -2.961
C6 -4.172 -2.399 2.239
C7 0.956 1.989 -0.200
C8 -1.160 -0.597 2.533
C9 0.958 1.326 0.156
S10 2.890 0.342 -2.537
H11 -0.601 -1.076 0.242
H12 -0.292 0.021 -0.204
H13 0.225 -1.038 0.039
H14 -0.744 -0.674 0.315
H15 0.477 -1.650 0.338
H16 -0.333 -0.684 0.236
H17 0.608 0.196 -1.094
H18 -1.564 -0.355 1.196